Electron affinities of radicals (calculated, gas phase, 298.15 K, from a machine-learned potential, ±2 kJ/mol)

| radical | anion | electron affinity (kJ/mol) |
| --- | --- | --- |
| COB([O])c1nnns1 | COB([O-])c1nnns1 | 397.6 |
| COC#CC1CCC[N]1 | COC#CC1CCC[N-]1 | 89.0 |
| COC(=O)C1(C[NH])CC1 | COC(=O)C1(C[NH-])CC1 | 102.0 |